Reaction thermochemistry (calculated, isolated molecules, 298.15 K, ±0.03 eV):

| reaction | reaction enthalpy (eV) |
| --- | --- |
| CP(CCl)n1nnc(F)n1 + hydrogen chloride, Cl ⇌ CP(C)n1nnc(F)n1 + chlorine, ClCl | 1.043 |